Calculated positions (Å), a relaxed molecule. Atoms in the order of the SMILES, hydrogens last

C=CCCNC(=O)CC(N)=O

Bonds of each atom but hydrogen, with their lengths:
C1: C2 1.334, H12 1.082, H13 1.080
C2: C1 1.334, C3 1.497, H14 1.085
C3: C2 1.497, C4 1.525, H15 1.092, H16 1.091
C4: C3 1.525, N5 1.448, H17 1.093, H18 1.087
N5: C4 1.448, C6 1.348, H19 1.007
C6: N5 1.348, O7 1.227, C8 1.514
O7: C6 1.227
C8: C6 1.514, C9 1.525, H20 1.091, H21 1.087
C9: C8 1.525, N10 1.349, O11 1.216
N10: C9 1.349, H22 1.004, H23 1.009
O11: C9 1.216

23
C=CCCNC(=O)CC(N)=O
C 0.858 1.487 -3.072
C 0.785 2.193 -1.943
C -0.464 2.366 -1.136
C -0.360 1.678 0.221
N -0.142 0.257 0.045
C -0.580 -0.658 0.933
O -1.201 -0.349 1.945
C -0.279 -2.099 0.579
C 0.391 -2.909 1.684
N -0.105 -2.709 2.923
O 1.268 -3.708 1.419
H -0.021 1.019 -3.495
H 1.790 1.376 -3.607
H 1.684 2.653 -1.546
H -1.319 1.964 -1.683
H -0.650 3.427 -0.961
H 0.455 2.116 0.803
H -1.274 1.800 0.796
H 0.417 -0.044 -0.736
H -1.237 -2.576 0.365
H 0.349 -2.186 -0.304
H 0.351 -3.176 3.686
H -0.709 -1.917 3.082